# Effects of one substituent (calculated, gas phase, 298.15 K, ±2 kJ/mol)

## Deprotonation enthalpy

substituent: molecule; product; deprotonation enthalpy (kJ/mol)
nitro: COC(=O)CCC[N+](=O)[O-]; COC(=O)CC[CH-][N+](=O)[O-]; 1474
formyl: COC(=O)CCCC=O; COC(=O)CC[CH-]C=O; 1502
acetyl: COC(=O)CCCC(C)=O; COC(=O)CC[CH-]C(C)=O; 1518
carboxy: COC(=O)CCCC(=O)O; COC(=O)CC[CH-]C(=O)O; 1524
methylsulfonyl: COC(=O)CCCS(C)(=O)=O; COC(=O)CC[CH-]S(C)(=O)=O; 1531
cyano: COC(=O)CCCC#N; COC(=O)CC[CH-]C#N; 1550
carbamoyl: COC(=O)CCCC(N)=O; COC(=O)CC[CH-]C(N)=O; 1555

substituent: molecule; product; deprotonation enthalpy (kJ/mol)
nitro: NC(NC(=O)c1ccccc1)[N+](=O)[O-]; N[C-](NC(=O)c1ccccc1)[N+](=O)[O-]; 1432
formyl: NC(C=O)NC(=O)c1ccccc1; N[C-](C=O)NC(=O)c1ccccc1; 1471
acetyl: CC(=O)C(N)NC(=O)c1ccccc1; CC(=O)[C-](N)NC(=O)c1ccccc1; 1484
carboxy: NC(NC(=O)c1ccccc1)C(=O)O; N[C-](NC(=O)c1ccccc1)C(=O)O; 1497
methoxycarbonyl: COC(=O)C(N)NC(=O)c1ccccc1; COC(=O)[C-](N)NC(=O)c1ccccc1; 1514
methylsulfonyl: CS(=O)(=O)C(N)NC(=O)c1ccccc1; CS(=O)(=O)[C-](N)NC(=O)c1ccccc1; 1518
cyano: N#CC(N)NC(=O)c1ccccc1; N#C[C-](N)NC(=O)c1ccccc1; 1523
carbamoyl: NC(=O)C(N)NC(=O)c1ccccc1; NC(=O)[C-](N)NC(=O)c1ccccc1; 1527

## Hydrogenation of the C=C bond with [H][H]

substituent: molecule; product; reaction enthalpy (kJ/mol)
fluoro: FC1CC=CCC1; FC1CCCCC1; -119
mercapto: SC1CC=CCC1; SC1CCCCC1; -119
2-thienyl: C1=CCC(c2cccs2)CC1; c1csc(C2CCCCC2)c1; -118
methoxy: COC1CC=CCC1; COC1CCCCC1; -118
H: C1=CCCCC1; C1CCCCC1; -118
methyl: CC1CC=CCC1; CC1CCCCC1; -118
aminomethyl: NCC1CC=CCC1; NCC1CCCCC1; -118
2-furyl: C1=CCC(c2ccco2)CC1; c1coc(C2CCCCC2)c1; -118